**Computed conformers (gas phase, atoms numbered as in the SMILES, hydrogens last, ±0.4 kJ/mol)**

**C=C/C=C/[C@H](C=O)CCl**

conformer	shape	ΔE (kJ/mol)
1	C1-C2-C3-C4 179°; C3-C4-C5-C6 -111°; C4-C5-C6-O7 -118°; C4-C5-C8-Cl9 -66°	0.00
2	C1-C2-C3-C4 -179°; C3-C4-C5-C6 29°; C4-C5-C6-O7 -120°; C4-C5-C8-Cl9 -63°	2.34
3	C1-C2-C3-C4 180°; C3-C4-C5-C6 30°; C4-C5-C6-O7 -102°; C4-C5-C8-Cl9 -167°	3.00
4	C1-C2-C3-C4 179°; C3-C4-C5-C6 -108°; C4-C5-C6-O7 -145°; C4-C5-C8-Cl9 56°	3.52
5	C1-C2-C3-C4 180°; C3-C4-C5-C6 -113°; C4-C5-C6-O7 157°; C4-C5-C8-Cl9 64°	5.33

**C=C/C=C\[C@H](C=O)CCl**

conformer	shape	ΔE (kJ/mol)
1	C1-C2-C3-C4 178°; C3-C4-C5-C6 -111°; C4-C5-C6-O7 -116°; C4-C5-C8-Cl9 -67°	0.00
2	C1-C2-C3-C4 179°; C3-C4-C5-C6 -82°; C4-C5-C6-O7 -146°; C4-C5-C8-Cl9 56°	3.39
3	C1-C2-C3-C4 179°; C3-C4-C5-C6 53°; C4-C5-C6-O7 -132°; C4-C5-C8-Cl9 -63°	4.11
4	C1-C2-C3-C4 -180°; C3-C4-C5-C6 -75°; C4-C5-C6-O7 122°; C4-C5-C8-Cl9 62°	4.35
5	C1-C2-C3-C4 177°; C3-C4-C5-C6 60°; C4-C5-C6-O7 -111°; C4-C5-C8-Cl9 -164°	5.59

**CS(=O)(=O)c1cccc(S(=O)(=O)NCC=O)c1**

conformer	shape	ΔE (kJ/mol)
1	C1-S2-C5-C6 -99°; C8-C9-S10-O11 160°; C9-S10-N13-C14 -61°; S10-N13-C14-C15 98°; N13-C14-C15-O16 7°	0.00
2	C1-S2-C5-C6 -95°; C8-C9-S10-O11 153°; C9-S10-N13-C14 -91°; S10-N13-C14-C15 -156°; N13-C14-C15-O16 4°	5.15
3	C1-S2-C5-C6 -94°; C8-C9-S10-O11 16°; C9-S10-N13-C14 63°; S10-N13-C14-C15 -100°; N13-C14-C15-O16 -4°	5.95
4	C1-S2-C5-C6 -88°; C8-C9-S10-O11 -165°; C9-S10-N13-C14 92°; S10-N13-C14-C15 147°; N13-C14-C15-O16 -4°	10.86
5	C1-S2-C5-C6 86°; C8-C9-S10-O11 147°; C9-S10-N13-C14 -97°; S10-N13-C14-C15 -151°; N13-C14-C15-O16 4°	11.23

**CS(=O)(=O)COC(=O)NCC(F)(F)F**

conformer	shape	ΔE (kJ/mol)
1	C1-S2-C5-O6 -67°; S2-C5-O6-C7 96°; C5-O6-C7-O8 3°; O6-C7-N9-C10 171°; C7-N9-C10-C11 -95°	0.00
2	C1-S2-C5-O6 -74°; S2-C5-O6-C7 94°; C5-O6-C7-O8 0°; O6-C7-N9-C10 -174°; C7-N9-C10-C11 101°	1.83
3	C1-S2-C5-O6 79°; S2-C5-O6-C7 -92°; C5-O6-C7-O8 0°; O6-C7-N9-C10 175°; C7-N9-C10-C11 -102°	1.99
4	C1-S2-C5-O6 64°; S2-C5-O6-C7 -102°; C5-O6-C7-O8 -2°; O6-C7-N9-C10 -14°; C7-N9-C10-C11 -92°	6.40

**CC(C)(C)CNc1cccc(S(C)(=O)=O)c1**

conformer	shape	ΔE (kJ/mol)
1	C1-C2-C5-N6 61°; C2-C5-N6-C7 -110°; C5-N6-C7-C8 -161°; C10-C11-S12-C13 -86°	0.00
2	C1-C2-C5-N6 -62°; C2-C5-N6-C7 179°; C5-N6-C7-C8 -167°; C10-C11-S12-C13 -91°	0.53
3	C1-C2-C5-N6 179°; C2-C5-N6-C7 102°; C5-N6-C7-C8 172°; C10-C11-S12-C13 -85°	0.76
4	C1-C2-C5-N6 179°; C2-C5-N6-C7 -179°; C5-N6-C7-C8 -16°; C10-C11-S12-C13 -86°	1.14

**C=C(CO/C=C\OC(C)=O)B(O)O**

conformer	shape	ΔE (kJ/mol)
1	C1-C2-C3-O4 135°; C2-C3-O4-C5 -71°; C3-O4-C5-C6 147°; C5-C6-O7-C8 -172°; C6-O7-C8-C9 177°	0.00
2	C1-C2-C3-O4 -125°; C2-C3-O4-C5 -165°; C3-O4-C5-C6 136°; C5-C6-O7-C8 -173°; C6-O7-C8-C9 179°	12.84
3	C1-C2-C3-O4 -4°; C2-C3-O4-C5 -81°; C3-O4-C5-C6 163°; C5-C6-O7-C8 179°; C6-O7-C8-C9 -178°	14.59
4	C1-C2-C3-O4 0°; C2-C3-O4-C5 180°; C3-O4-C5-C6 176°; C5-C6-O7-C8 -180°; C6-O7-C8-C9 180°	15.32